**Binding of pairs of molecules, computed (gas phase, best geometry found, against the relaxed molecules far apart, ±0.4 kJ/mol)**

| pair | binding energy (kJ/mol) | closest contact |
| --- | --- | --- |
| bromide, [Br-] with chlorobenzene, Clc1ccccc1 | 43.3 | Br···H 2.85 Å |